Enthalpies of homolysis, computed (isolated molecules, 298.15 K, machine-learned potential, ±2 kJ/mol)

NC(=O)c1ncc(F)cn1:

bond  radicals formed             enthalpy of homolysis (kJ/mol)
C-N   [NH2] + O=[C]c1ncc(F)cn1    428.9
C-C   N[C]=O + Fc1cn[c]nc1        406.5
C-F   NC(=O)c1nc[c]cn1 + [F]      523.4
N-H   [NH]C(=O)c1ncc(F)cn1 + [H]  483.3
C-H   NC(=O)c1n[c]c(F)cn1 + [H]   449.2

C#CCPOc1ccccc1:

bond  radicals formed           enthalpy of homolysis (kJ/mol)
C-C   [C]#C + [CH2]POc1ccccc1   506.7
C-P   C#C[CH2] + [PH]Oc1ccccc1  250.2
O-P   C#CC[PH] + [O]c1ccccc1    270.5
C-O   C#CCP[O] + [c]1ccccc1     310.1
C-H   [C]#CCPOc1ccccc1 + [H]    554.5
C-H   C#C[CH]POc1ccccc1 + [H]   363.4
P-H   C#CC[P]Oc1ccccc1 + [H]    321.9
C-H   C#CCPOc1[c]cccc1 + [H]    469.8
C-H   C#CCPOc1c[c]ccc1 + [H]    471.3
C-H   C#CCPOc1cc[c]cc1 + [H]    475.6

CCc1ccc(C(C)C)s1:

bond  radicals formed              enthalpy of homolysis (kJ/mol)
C-C   [CH3] + [CH2]c1ccc(C(C)C)s1  311.5
C-C   [CH2]C + CC(C)c1cc[c]s1      447.6
C-C   CCc1cc[c]s1 + C[CH]C         443.7
C-C   C[CH]c1ccc(CC)s1 + [CH3]     307.2
C-H   [CH2]Cc1ccc(C(C)C)s1 + [H]   425.2
C-H   C[CH]c1ccc(C(C)C)s1 + [H]    352.0
C-H   CCc1[c]cc(C(C)C)s1 + [H]     481.2
C-H   CCc1c[c]c(C(C)C)s1 + [H]     481.1
C-H   CCc1ccc([C](C)C)s1 + [H]     345.6
C-H   [CH2]C(C)c1ccc(CC)s1 + [H]   426.2